# Computed conformers (gas phase, atoms numbered as in the SMILES, hydrogens last, machine-learned potential, ±0.4 kJ/mol)

## COC(=O)/C=C/[SiH3]

conformer	shape	energy above the lowest (kJ/mol)
1	C1-O2-C3-O4 0°; O2-C3-C5-C6 180°	0.0
2	C1-O2-C3-O4 0°; O2-C3-C5-C6 0°	2.7

15
COC(=O)/C=C/[SiH3] conformer 1, 0.0 kJ/mol
C -1.675 2.770 0.108
O -1.334 1.453 -0.337
C -0.273 0.918 0.288
O 0.349 1.483 1.153
C 0.015 -0.443 -0.231
C 1.038 -1.157 0.254
Si 1.462 -2.861 -0.350
H -1.926 2.756 1.165
H -2.530 3.068 -0.486
H -0.840 3.448 -0.050
H -0.637 -0.810 -1.013
H 1.623 -0.680 1.036
H 0.499 -3.244 -1.400
H 2.831 -2.876 -0.900
H 1.396 -3.825 0.764

15
COC(=O)/C=C/[SiH3] conformer 2, 2.7 kJ/mol
C -1.820 0.595 -2.322
O -1.109 0.195 -1.147
C 0.123 0.714 -1.045
O 0.604 1.456 -1.867
C 0.839 0.286 0.181
C 0.330 -0.535 1.108
Si 1.280 -1.040 2.624
H -1.947 1.674 -2.337
H -2.780 0.096 -2.264
H -1.279 0.290 -3.214
H 1.833 0.706 0.263
H -0.675 -0.908 0.941
H 0.554 -0.629 3.840
H 1.441 -2.507 2.653
H 2.604 -0.392 2.587

## COC(=O)/C=C\[SiH3]

conformer	shape	energy above the lowest (kJ/mol)
1	C1-O2-C3-O4 0°; O2-C3-C5-C6 -180°	0.0
2	C1-O2-C3-O4 0°; O2-C3-C5-C6 0°	7.5

15
COC(=O)/C=C\[SiH3] conformer 1, 0.0 kJ/mol
C 0.484 1.482 2.428
O 1.150 0.661 1.460
C 0.363 0.217 0.475
O -0.817 0.476 0.388
C 1.096 -0.622 -0.492
C 0.450 -1.146 -1.542
Si -1.373 -0.911 -1.929
H 1.246 1.764 3.144
H -0.312 0.921 2.911
H 0.060 2.359 1.947
H 2.150 -0.782 -0.304
H 1.039 -1.755 -2.220
H -2.239 -1.486 -0.889
H -1.597 -1.675 -3.177
H -1.701 0.497 -2.201

15
COC(=O)/C=C\[SiH3] conformer 2, 7.5 kJ/mol
C -0.380 2.202 -0.582
O -0.080 0.845 -0.241
C 1.218 0.509 -0.341
O 2.079 1.277 -0.693
C 1.462 -0.901 0.030
C 0.516 -1.762 0.433
Si -1.324 -1.470 0.637
H -1.450 2.306 -0.445
H 0.161 2.880 0.072
H -0.102 2.400 -1.613
H 2.502 -1.189 -0.051
H 0.868 -2.762 0.670
H -1.975 -1.128 -0.638
H -1.880 -2.757 1.105
H -1.614 -0.449 1.657

## COC(=O)/C=C/c1ccc(F)cc1

conformer	shape	energy above the lowest (kJ/mol)
1	C1-O2-C3-O4 0°; O2-C3-C5-C6 -180°; C5-C6-C7-C8 -175°	0.0
2	C1-O2-C3-O4 0°; O2-C3-C5-C6 1°; C5-C6-C7-C8 -178°	2.9

## COC(=O)/C=C\c1ccc(F)cc1

conformer	shape	energy above the lowest (kJ/mol)
1	C1-O2-C3-O4 0°; O2-C3-C5-C6 -180°; C5-C6-C7-C8 -180°	0.0
2	C1-O2-C3-O4 4°; O2-C3-C5-C6 45°; C5-C6-C7-C8 36°	5.5
3	C1-O2-C3-O4 173°; O2-C3-C5-C6 -69°; C5-C6-C7-C8 149°	30.0

## COC(=O)/C=C/c1ccc(N)cc1

conformer	shape	energy above the lowest (kJ/mol)
1	C1-O2-C3-O4 0°; O2-C3-C5-C6 180°; C5-C6-C7-C8 -179°; C9-C10-N11-H21 157°	0.0
2	C1-O2-C3-O4 0°; O2-C3-C5-C6 -1°; C5-C6-C7-C8 3°; C9-C10-N11-H21 -158°	2.8

## COC(=O)/C=C\c1ccc(N)cc1

conformer	shape	energy above the lowest (kJ/mol)
1	C1-O2-C3-O4 0°; O2-C3-C5-C6 177°; C5-C6-C7-C8 -178°; C9-C10-N11-H21 -25°	0.0
2	C1-O2-C3-O4 3°; O2-C3-C5-C6 35°; C5-C6-C7-C8 35°; C9-C10-N11-H21 25°	7.5
3	C1-O2-C3-O4 -4°; O2-C3-C5-C6 -42°; C5-C6-C7-C8 -35°; C9-C10-N11-H21 158°	7.5
4	C1-O2-C3-O4 3°; O2-C3-C5-C6 34°; C5-C6-C7-C8 -147°; C9-C10-N11-H21 26°	7.8